## Geometry of C=C(C)[C@H]1CC[C@H]1c1ccco1, C11H14O, computed (gas phase, Å, at the energy minimum)

26
C=C(C)[C@H]1CC[C@H]1c1ccco1 C11H14O
H -0.5537 -2.4535 -1.9177
O -0.5885 1.8371 -1.5163
H 0.9836 1.4805 2.4760
H 0.6642 1.8391 0.7744
C -1.9912 0.6354 -0.2665
H 0.4369 -2.1150 1.9591
C -2.4933 1.9737 -0.3628
C 1.2562 1.2245 1.4544
H 2.3027 -0.2035 -0.5239
C 0.1791 -0.4352 -1.2337
C 1.2294 -2.1745 -0.5354
C -0.2036 -1.9141 -1.0410
H 1.8909 -2.4488 -1.3555
H -1.5578 3.6655 -1.4806
C 1.0445 -0.2371 1.1844
C 1.3669 -0.6710 -0.2151
H 2.3035 1.4901 1.2971
H -3.3934 2.3707 0.0713
C -1.6049 2.6528 -1.1264
C -0.8363 0.6030 -0.9812
H -2.4276 -0.1890 0.2687
H 0.6073 -0.2813 -2.2246
H 1.3685 -2.8809 0.2786
C 0.5876 -1.0594 2.1323
H -0.9279 -2.0239 -0.2358
H 0.3567 -0.6852 3.1202

Rotational constants (GHz): 1.530, 0.757, 0.644